## Heats of reaction, calculated (isolated molecules, 298.15 K, machine-learned potential, ±3 kJ/mol)

reaction	heat of reaction (kJ/mol)	Gibbs energy of reaction (kJ/mol)
C=COC(=O)C[N+](=O)[O-] + water (O) ⇌ vinyl alcohol (C=CO) + O=C(O)C[N+](=O)[O-]	0	-4
C=COC(=O)C[N+](=O)[O-] + hydrogen bromide (Br) ⇌ CC(Br)OC(=O)C[N+](=O)[O-]	-77	-30